# Bond lengths and angles (calculated, isolated molecules, atoms numbered as in the SMILES, hydrogens last)

## C#Cc1ccc2c(c1)[C@@H](O)C[C@H](O)CN2

{"bond": "C1#C2", "length_angstrom": 1.207}
{"bond": "C2-C3", "length_angstrom": 1.430}
{"bond": "C3:C4", "length_angstrom": 1.396}
{"bond": "C4:C5", "length_angstrom": 1.385}
{"bond": "C5:C6", "length_angstrom": 1.394}
{"bond": "C6:C7", "length_angstrom": 1.401}
{"bond": "C7:C8", "length_angstrom": 1.390}
{"bond": "C7-C9", "length_angstrom": 1.509}
{"bond": "C9-O10", "length_angstrom": 1.421}
{"bond": "C9-C11", "length_angstrom": 1.527}
{"bond": "C11-C12", "length_angstrom": 1.524}
{"bond": "C12-O13", "length_angstrom": 1.418}
{"bond": "C12-C14", "length_angstrom": 1.519}
{"bond": "C14-N15", "length_angstrom": 1.468}
{"bond": "C8:C3", "length_angstrom": 1.398}
{"bond": "N15-C6", "length_angstrom": 1.416}
{"bond": "C1-H16", "length_angstrom": 1.061}
{"bond": "C4-H17", "length_angstrom": 1.080}
{"bond": "C5-H18", "length_angstrom": 1.083}
{"bond": "C8-H19", "length_angstrom": 1.079}
{"bond": "C9-H20", "length_angstrom": 1.096}
{"bond": "O10-H21", "length_angstrom": 0.959}
{"bond": "C11-H22", "length_angstrom": 1.092}
{"bond": "C11-H23", "length_angstrom": 1.092}
{"bond": "C12-H24", "length_angstrom": 1.091}
{"bond": "O13-H25", "length_angstrom": 0.964}
{"bond": "C14-H26", "length_angstrom": 1.095}
{"bond": "C14-H27", "length_angstrom": 1.089}
{"bond": "N15-H28", "length_angstrom": 1.009}

{"angle": "C1-C2-C3", "value_degrees": 179.8}
{"angle": "C2-C3-C4", "value_degrees": 120.4}
{"angle": "C2-C3-C8", "value_degrees": 120.3}
{"angle": "C4-C3-C8", "value_degrees": 119.2}
{"angle": "C3-C4-C5", "value_degrees": 119.8}
{"angle": "C4-C5-C6", "value_degrees": 120.9}
{"angle": "C5-C6-C7", "value_degrees": 119.7}
{"angle": "C5-C6-N15", "value_degrees": 120.2}
{"angle": "C7-C6-N15", "value_degrees": 120.1}
{"angle": "C6-C7-C8", "value_degrees": 119.0}
{"angle": "C6-C7-C9", "value_degrees": 120.1}
{"angle": "C8-C7-C9", "value_degrees": 120.8}
{"angle": "C7-C8-C3", "value_degrees": 121.3}
{"angle": "C7-C9-O10", "value_degrees": 107.6}

## C#Cc1ccc2cc([C@@H](N)C(=O)OC)c(C[N+](=O)[O-])cc2n1

{"bond": "C1#C2", "length_angstrom": 1.206}
{"bond": "C2-C3", "length_angstrom": 1.436}
{"bond": "C3:C4", "length_angstrom": 1.421}
{"bond": "C4:C5", "length_angstrom": 1.366}
{"bond": "C5:C6", "length_angstrom": 1.413}
{"bond": "C6:C7", "length_angstrom": 1.415}
{"bond": "C7:C8", "length_angstrom": 1.372}
{"bond": "C8-C9", "length_angstrom": 1.517}
{"bond": "C9-N10", "length_angstrom": 1.455}
{"bond": "C9-C11", "length_angstrom": 1.522}
{"bond": "C11=O12", "length_angstrom": 1.205}
{"bond": "C11-O13", "length_angstrom": 1.336}
{"bond": "O13-C14", "length_angstrom": 1.433}
{"bond": "C8:C15", "length_angstrom": 1.428}
{"bond": "C15-C16", "length_angstrom": 1.503}
{"bond": "C16-N17", "length_angstrom": 1.504}
{"bond": "N17=O18", "length_angstrom": 1.223}
{"bond": "N17-O19", "length_angstrom": 1.219}
{"bond": "C15:C20", "length_angstrom": 1.372}
{"bond": "C20:C21", "length_angstrom": 1.415}
{"bond": "C21:N22", "length_angstrom": 1.360}
{"bond": "N22:C3", "length_angstrom": 1.319}
{"bond": "C21:C6", "length_angstrom": 1.413}
{"bond": "C1-H23", "length_angstrom": 1.062}
{"bond": "C4-H24", "length_angstrom": 1.080}
{"bond": "C5-H25", "length_angstrom": 1.082}
{"bond": "C7-H26", "length_angstrom": 1.084}
{"bond": "C9-H27", "length_angstrom": 1.091}
{"bond": "N10-H28", "length_angstrom": 1.013}
{"bond": "N10-H29", "length_angstrom": 1.013}
{"bond": "C14-H30", "length_angstrom": 1.086}
{"bond": "C14-H31", "length_angstrom": 1.083}
{"bond": "C14-H32", "length_angstrom": 1.087}
{"bond": "C16-H33", "length_angstrom": 1.084}
{"bond": "C16-H34", "length_angstrom": 1.084}
{"bond": "C20-H35", "length_angstrom": 1.082}

{"angle": "C1-C2-C3", "value_degrees": 177.6}
{"angle": "C2-C3-C4", "value_degrees": 118.7}
{"angle": "C2-C3-N22", "value_degrees": 117.6}
{"angle": "C4-C3-N22", "value_degrees": 123.7}
{"angle": "C3-C4-C5", "value_degrees": 118.9}
{"angle": "C4-C5-C6", "value_degrees": 119.1}
{"angle": "C5-C6-C7", "value_degrees": 123.0}
{"angle": "C5-C6-C21", "value_degrees": 117.6}
{"angle": "C7-C6-C21", "value_degrees": 119.3}
{"angle": "C6-C7-C8", "value_degrees": 121.5}
{"angle": "C7-C8-C9", "value_degrees": 121.3}
{"angle": "C7-C8-C15", "value_degrees": 119.0}
{"angle": "C9-C8-C15", "value_degrees": 119.6}
{"angle": "C8-C9-N10", "value_degrees": 109.0}

## C#Cc1ccc2cncc(C(=O)Oc3nnc[nH]3)c2c1

{"bond": "C1#C2", "length_angstrom": 1.207}
{"bond": "C2-C3", "length_angstrom": 1.430}
{"bond": "C3:C4", "length_angstrom": 1.418}
{"bond": "C4:C5", "length_angstrom": 1.366}
{"bond": "C5:C6", "length_angstrom": 1.414}
{"bond": "C6:C7", "length_angstrom": 1.415}
{"bond": "C7:N8", "length_angstrom": 1.312}
{"bond": "N8:C9", "length_angstrom": 1.354}
{"bond": "C9:C10", "length_angstrom": 1.381}
{"bond": "C10-C11", "length_angstrom": 1.479}
{"bond": "C11=O12", "length_angstrom": 1.207}
{"bond": "C11-O13", "length_angstrom": 1.360}
{"bond": "O13-C14", "length_angstrom": 1.357}
{"bond": "C14:N15", "length_angstrom": 1.297}
{"bond": "N15:N16", "length_angstrom": 1.386}
{"bond": "N16:C17", "length_angstrom": 1.303}
{"bond": "C17:N18", "length_angstrom": 1.365}
{"bond": "C10:C19", "length_angstrom": 1.432}
{"bond": "C19:C20", "length_angstrom": 1.415}
{"bond": "C20:C3", "length_angstrom": 1.381}
{"bond": "C19:C6", "length_angstrom": 1.416}
{"bond": "N18:C14", "length_angstrom": 1.356}
{"bond": "C1-H21", "length_angstrom": 1.062}
{"bond": "C4-H22", "length_angstrom": 1.080}
{"bond": "C5-H23", "length_angstrom": 1.082}
{"bond": "C7-H24", "length_angstrom": 1.085}
{"bond": "C9-H25", "length_angstrom": 1.079}
{"bond": "C17-H26", "length_angstrom": 1.075}
{"bond": "N18-H27", "length_angstrom": 1.005}
{"bond": "C20-H28", "length_angstrom": 1.076}

{"angle": "C1-C2-C3", "value_degrees": 179.1}
{"angle": "C2-C3-C4", "value_degrees": 119.2}
{"angle": "C2-C3-C20", "value_degrees": 119.9}
{"angle": "C4-C3-C20", "value_degrees": 120.9}
{"angle": "C3-C4-C5", "value_degrees": 119.7}
{"angle": "C4-C5-C6", "value_degrees": 120.4}
{"angle": "C5-C6-C7", "value_degrees": 120.6}
{"angle": "C5-C6-C19", "value_degrees": 120.5}
{"angle": "C7-C6-C19", "value_degrees": 118.9}
{"angle": "C6-C7-N8", "value_degrees": 124.6}
{"angle": "C7-N8-C9", "value_degrees": 116.7}
{"angle": "N8-C9-C10", "value_degrees": 124.6}
{"angle": "C9-C10-C11", "value_degrees": 119.1}
{"angle": "C9-C10-C19", "value_degrees": 119.1}

## C#Cc1ccc2nc(S(=O)(=O)c3cc(C)cc(F)c3)ncc2c1

{"bond": "C1#C2", "length_angstrom": 1.207}
{"bond": "C2-C3", "length_angstrom": 1.429}
{"bond": "C3:C4", "length_angstrom": 1.423}
{"bond": "C4:C5", "length_angstrom": 1.369}
{"bond": "C5:C6", "length_angstrom": 1.412}
{"bond": "C6:N7", "length_angstrom": 1.365}
{"bond": "N7:C8", "length_angstrom": 1.302}
{"bond": "C8-S9", "length_angstrom": 1.799}
{"bond": "S9=O10", "length_angstrom": 1.430}
{"bond": "S9=O11", "length_angstrom": 1.430}
{"bond": "S9-C12", "length_angstrom": 1.762}
{"bond": "C12:C13", "length_angstrom": 1.388}
{"bond": "C13:C14", "length_angstrom": 1.394}
{"bond": "C14-C15", "length_angstrom": 1.502}
{"bond": "C14:C16", "length_angstrom": 1.394}
{"bond": "C16:C17", "length_angstrom": 1.384}
{"bond": "C17-F18", "length_angstrom": 1.341}
{"bond": "C17:C19", "length_angstrom": 1.380}
{"bond": "C8:N20", "length_angstrom": 1.354}
{"bond": "N20:C21", "length_angstrom": 1.310}
{"bond": "C21:C22", "length_angstrom": 1.417}
{"bond": "C22:C23", "length_angstrom": 1.409}
{"bond": "C23:C3", "length_angstrom": 1.379}
{"bond": "C22:C6", "length_angstrom": 1.410}
{"bond": "C19:C12", "length_angstrom": 1.390}
{"bond": "C1-H24", "length_angstrom": 1.062}
{"bond": "C4-H25", "length_angstrom": 1.080}
{"bond": "C5-H26", "length_angstrom": 1.080}
{"bond": "C13-H27", "length_angstrom": 1.081}
{"bond": "C15-H28", "length_angstrom": 1.090}
{"bond": "C15-H29", "length_angstrom": 1.088}
{"bond": "C15-H30", "length_angstrom": 1.088}
{"bond": "C16-H31", "length_angstrom": 1.081}
{"bond": "C19-H32", "length_angstrom": 1.079}
{"bond": "C21-H33", "length_angstrom": 1.084}
{"bond": "C23-H34", "length_angstrom": 1.081}

{"angle": "C1-C2-C3", "value_degrees": 179.4}
{"angle": "C2-C3-C4", "value_degrees": 119.5}
{"angle": "C2-C3-C23", "value_degrees": 120.8}
{"angle": "C4-C3-C23", "value_degrees": 119.7}
{"angle": "C3-C4-C5", "value_degrees": 121.2}
{"angle": "C4-C5-C6", "value_degrees": 119.6}
{"angle": "C5-C6-N7", "value_degrees": 119.7}
{"angle": "C5-C6-C22", "value_degrees": 119.5}
{"angle": "N7-C6-C22", "value_degrees": 120.8}
{"angle": "C6-N7-C8", "value_degrees": 115.6}
{"angle": "N7-C8-S9", "value_degrees": 118.2}
{"angle": "N7-C8-N20", "value_degrees": 129.4}
{"angle": "S9-C8-N20", "value_degrees": 112.5}
{"angle": "C8-S9-O10", "value_degrees": 106.8}

## C#Cc1ccc2nccnc2c1N[C@@H]1CCN[C@@H]1P(C)C

{"bond": "C1#C2", "length_angstrom": 1.209}
{"bond": "C2-C3", "length_angstrom": 1.428}
{"bond": "C3:C4", "length_angstrom": 1.426}
{"bond": "C4:C5", "length_angstrom": 1.364}
{"bond": "C5:C6", "length_angstrom": 1.414}
{"bond": "C6:N7", "length_angstrom": 1.359}
{"bond": "N7:C8", "length_angstrom": 1.314}
{"bond": "C8:C9", "length_angstrom": 1.411}
{"bond": "C9:N10", "length_angstrom": 1.314}
{"bond": "N10:C11", "length_angstrom": 1.354}
{"bond": "C11:C12", "length_angstrom": 1.442}
{"bond": "C12-N13", "length_angstrom": 1.367}
{"bond": "N13-C14", "length_angstrom": 1.456}
{"bond": "C14-C15", "length_angstrom": 1.532}
{"bond": "C15-C16", "length_angstrom": 1.538}
{"bond": "C16-N17", "length_angstrom": 1.481}
{"bond": "N17-C18", "length_angstrom": 1.464}
{"bond": "C18-P19", "length_angstrom": 1.858}
{"bond": "P19-C20", "length_angstrom": 1.842}
{"bond": "P19-C21", "length_angstrom": 1.837}
{"bond": "C12:C3", "length_angstrom": 1.394}
{"bond": "C18-C14", "length_angstrom": 1.525}
{"bond": "C11:C6", "length_angstrom": 1.413}
{"bond": "C1-H22", "length_angstrom": 1.062}
{"bond": "C4-H23", "length_angstrom": 1.081}
{"bond": "C5-H24", "length_angstrom": 1.079}
{"bond": "C8-H25", "length_angstrom": 1.083}
{"bond": "C9-H26", "length_angstrom": 1.082}
{"bond": "N13-H27", "length_angstrom": 1.013}
{"bond": "C14-H28", "length_angstrom": 1.084}
{"bond": "C15-H29", "length_angstrom": 1.088}
{"bond": "C15-H30", "length_angstrom": 1.090}
{"bond": "C16-H31", "length_angstrom": 1.091}
{"bond": "C16-H32", "length_angstrom": 1.090}
{"bond": "N17-H33", "length_angstrom": 1.009}
{"bond": "C18-H34", "length_angstrom": 1.102}
{"bond": "C20-H35", "length_angstrom": 1.090}
{"bond": "C20-H36", "length_angstrom": 1.092}
{"bond": "C20-H37", "length_angstrom": 1.089}
{"bond": "C21-H38", "length_angstrom": 1.088}
{"bond": "C21-H39", "length_angstrom": 1.090}
{"bond": "C21-H40", "length_angstrom": 1.090}

{"angle": "C1-C2-C3", "value_degrees": 175.2}
{"angle": "C2-C3-C4", "value_degrees": 116.3}
{"angle": "C2-C3-C12", "value_degrees": 123.7}
{"angle": "C4-C3-C12", "value_degrees": 120.0}
{"angle": "C3-C4-C5", "value_degrees": 122.9}
{"angle": "C4-C5-C6", "value_degrees": 118.7}
{"angle": "C5-C6-N7", "value_degrees": 119.4}
{"angle": "C5-C6-C11", "value_degrees": 119.7}
{"angle": "N7-C6-C11", "value_degrees": 120.9}
{"angle": "C6-N7-C8", "value_degrees": 116.5}
{"angle": "N7-C8-C9", "value_degrees": 122.6}
{"angle": "C8-C9-N10", "value_degrees": 122.0}
{"angle": "C9-N10-C11", "value_degrees": 116.8}
{"angle": "N10-C11-C12", "value_degrees": 117.4}

## C#Cc1cccc(B(O)O)c1Sc1cncnc1

{"bond": "C1#C2", "length_angstrom": 1.207}
{"bond": "C2-C3", "length_angstrom": 1.429}
{"bond": "C3:C4", "length_angstrom": 1.397}
{"bond": "C4:C5", "length_angstrom": 1.386}
{"bond": "C5:C6", "length_angstrom": 1.387}
{"bond": "C6:C7", "length_angstrom": 1.403}
{"bond": "C7-B8", "length_angstrom": 1.583}
{"bond": "B8-O9", "length_angstrom": 1.356}
{"bond": "B8-O10", "length_angstrom": 1.364}
{"bond": "C7:C11", "length_angstrom": 1.405}
{"bond": "C11-S12", "length_angstrom": 1.782}
{"bond": "S12-C13", "length_angstrom": 1.766}
{"bond": "C13:C14", "length_angstrom": 1.391}
{"bond": "C14:N15", "length_angstrom": 1.332}
{"bond": "N15:C16", "length_angstrom": 1.334}
{"bond": "C16:N17", "length_angstrom": 1.332}
{"bond": "N17:C18", "length_angstrom": 1.333}
{"bond": "C11:C3", "length_angstrom": 1.409}
{"bond": "C18:C13", "length_angstrom": 1.390}
{"bond": "C1-H19", "length_angstrom": 1.062}
{"bond": "C4-H20", "length_angstrom": 1.080}
{"bond": "C5-H21", "length_angstrom": 1.080}
{"bond": "C6-H22", "length_angstrom": 1.080}
{"bond": "O9-H23", "length_angstrom": 0.966}
{"bond": "O10-H24", "length_angstrom": 0.959}
{"bond": "C14-H25", "length_angstrom": 1.084}
{"bond": "C16-H26", "length_angstrom": 1.081}
{"bond": "C18-H27", "length_angstrom": 1.083}

{"angle": "C1-C2-C3", "value_degrees": 178.1}
{"angle": "C2-C3-C4", "value_degrees": 119.0}
{"angle": "C2-C3-C11", "value_degrees": 121.6}
{"angle": "C4-C3-C11", "value_degrees": 119.4}
{"angle": "C3-C4-C5", "value_degrees": 120.2}
{"angle": "C4-C5-C6", "value_degrees": 119.9}
{"angle": "C5-C6-C7", "value_degrees": 122.0}
{"angle": "C6-C7-B8", "value_degrees": 116.0}
{"angle": "C6-C7-C11", "value_degrees": 117.4}
{"angle": "B8-C7-C11", "value_degrees": 126.6}
{"angle": "C7-B8-O9", "value_degrees": 126.3}
{"angle": "C7-B8-O10", "value_degrees": 115.7}
{"angle": "O9-B8-O10", "value_degrees": 118.0}
{"angle": "C7-C11-S12", "value_degrees": 121.3}